Calculated positions (Å), a relaxed molecule. Atoms in the order of the SMILES, hydrogens last

## CCCC(=O)[C@@H](O)c1ccco1

Bonds of each atom but hydrogen, with their lengths:
C1: C2 1.523, H13 1.088, H14 1.089, H15 1.091
C2: C1 1.523, C3 1.522, H16 1.090, H17 1.090
C3: C2 1.522, C4 1.506, H18 1.092, H19 1.095
C4: C3 1.506, O5 1.212, C6 1.530
O5: C4 1.212
C6: C4 1.530, O7 1.400, C8 1.491, H20 1.096
O7: C6 1.400, H21 0.969
C8: C6 1.491, C9 1.356, O12 1.363
C9: C8 1.356, C10 1.432, H22 1.076
C10: C9 1.432, C11 1.353, H23 1.076
C11: C10 1.353, O12 1.359, H24 1.074
O12: C8 1.363, C11 1.359

Double bond: C4=O5
Aromatic bonds: C8:C9, C8:O12, C9:C10, C10:C11, C11:O12

24
CCCC(=O)[C@@H](O)c1ccco1
C 0.121 -2.303 1.218
C 1.124 -1.373 1.887
C 1.028 0.049 1.353
C 1.504 0.177 -0.070
O 2.319 -0.569 -0.567
C 0.948 1.324 -0.917
O 1.604 1.366 -2.153
C -0.528 1.166 -1.058
C -1.578 1.994 -0.833
C -2.756 1.236 -1.130
C -2.326 0.010 -1.508
O -0.969 -0.057 -1.467
H 0.213 -3.318 1.600
H 0.276 -2.334 0.141
H -0.901 -1.967 1.400
H 2.137 -1.741 1.726
H 0.953 -1.355 2.963
H 0.009 0.434 1.424
H 1.656 0.727 1.940
H 1.117 2.258 -0.370
H 2.169 0.579 -2.169
H -1.517 3.017 -0.506
H -3.780 1.563 -1.076
H -2.829 -0.884 -1.827